# Enthalpies of homolysis of CS(=O)(=O)C12CCCCCC13CCSCC3CCCO2 (calculated, gas phase, 298.15 K, machine-learned potential, ±3 kJ/mol)

bond	radicals formed	enthalpy of homolysis (kJ/mol)
C-H	[CH2]S(=O)(=O)C12CCCCCC13CCSCC3CCCO2 + hydrogen atom ([H])	432
C-H	CS(=O)(=O)C12C[CH]CCCC13CCSCC3CCCO2 + hydrogen atom ([H])	406
C-H	CS(=O)(=O)C12CCCCCC13CCSCC3C[CH]CO2 + hydrogen atom ([H])	402
C-H	CS(=O)(=O)C12CCCCCC13[CH]CSCC3CCCO2 + hydrogen atom ([H])	402
C-H	CS(=O)(=O)C12CCCCCC13CCSCC3CC[CH]O2 + hydrogen atom ([H])	400
C-H	CS(=O)(=O)C12CC[CH]CCC13CCSCC3CCCO2 + hydrogen atom ([H])	399
C-H	CS(=O)(=O)C12CCCCCC13CCSCC3[CH]CCO2 + hydrogen atom ([H])	399
C-H	CS(=O)(=O)C12CCCC[CH]C13CCSCC3CCCO2 + hydrogen atom ([H])	393
C-H	CS(=O)(=O)C12CCCCCC13CCSC[C]3CCCO2 + hydrogen atom ([H])	392
C-H	CS(=O)(=O)C12CCC[CH]CC13CCSCC3CCCO2 + hydrogen atom ([H])	391
C-H	CS(=O)(=O)C12[CH]CCCCC13CCSCC3CCCO2 + hydrogen atom ([H])	388
C-H	CS(=O)(=O)C12CCCCCC13C[CH]SCC3CCCO2 + hydrogen atom ([H])	385
C-H	CS(=O)(=O)C12CCCCCC13CCS[CH]C3CCCO2 + hydrogen atom ([H])	383
C-S	methyl radical ([CH3]) + O=[S](=O)C12CCCCCC13CCSCC3CCCO2	273
C-S	C[S](=O)=O + C1CC[C]2OCCCC3CSCCC23CC1	231